Tautomers (calculated, isolated molecules, 298.15 K, ±2 kJ/mol):

tautomer A: tautomer B, ΔH (A to B) (kJ/mol), ΔG (A to B) (kJ/mol)
O=[N+]([O-])c1nc2cc(Br)ccc2[nH]1: O=[N+]([O-])c1nc2ccc(Br)cc2[nH]1, -0.9, -0.9
O=[N+]([O-])c1nc2cc(C(F)(F)F)ccc2[nH]1: O=[N+]([O-])c1nc2ccc(C(F)(F)F)cc2[nH]1, 0.5, 0.5
O=[N+]([O-])c1nc2cc(F)ccc2[nH]1: O=[N+]([O-])c1nc2ccc(F)cc2[nH]1, -1.6, -1.6
O=C1C=c2[nH]c([N+](=O)[O-])nc2=CC1: O=[N+]([O-])c1nc2ccc(O)cc2[nH]1, -97.2, -93.3
O=C1C=Cc2nc([N+](=O)[O-])[nH]c2C1: O=[N+]([O-])c1nc2ccc(O)cc2[nH]1, -52.0, -49.9
O=C1CC=C2N=C([N+](=O)[O-])N=C2C1: O=[N+]([O-])c1nc2ccc(O)cc2[nH]1, -130.2, -126.4
O=[N+]([O-])C1=NC2=CC=C(O)CC2=N1: O=[N+]([O-])c1nc2ccc(O)cc2[nH]1, -129.0, -126.9
OCc1ccc2[nH]c(-c3ccccc3)nc2c1: OCc1ccc2nc(-c3ccccc3)[nH]c2c1, 1.0, 0.7
OCc1ccc2[nH]c(C(F)(F)F)nc2c1: OCc1ccc2nc(C(F)(F)F)[nH]c2c1, -0.1, -0.3
OCc1ccc2[nH]c(C3CC3)nc2c1: OCc1ccc2nc(C3CC3)[nH]c2c1, 0.2, 0.5
OCc1ccc2[nH]c(CO)nc2c1: OCc1ccc2nc(CO)[nH]c2c1, 0.8, 0.7